Calculated geometry and vibrations (isolated molecules, Å, at the energy minimum)

**O=C[C@@H]1CCN(C=O)C1, C6H9NO2**

Frequencies (harmonic, cm-1): 24, 91, 136, 181, 216, 290, 313, 362, 495, 582, 724, 740, 810, 852, 897, 939, 957, 1007, 1024, 1030, 1104, 1125, 1198, 1210, 1227, 1243, 1292, 1331, 1346, 1367, 1378, 1415, 1419, 1448, 1487, 1527, 1536, 1743, 1781, 2928, 2985, 3047, 3054, 3065, 3076, 3090, 3108, 3143
Zero-point energy: 93.4 kcal/mol
Entropy at 298.15 K (vibrations below 60 cm^-1 counted as 60): 383.6 J/(mol K)
Rotational constants (GHz): 3.208, 1.098, 1.021

18
C6H9NO2
C 0.62 -0.63 0.96
H -1.74 1.06 -2.29
H 0.56 1.73 -0.67
H -0.84 -1.89 -0.06
H 1.79 -1.05 -0.79
H 0.78 0.69 -2.09
H 0.98 -1.53 1.45
O 1.11 1.47 2.03
H -0.22 0.21 2.83
C -1.88 0.32 -1.49
H 2.37 0.37 0.11
C 0.50 0.44 2.02
N -0.76 0.08 -0.78
O -2.96 -0.22 -1.28
C 0.54 0.70 -1.03
H -1.59 -0.70 0.99
C 1.49 -0.18 -0.21
C -0.75 -0.87 0.32

**OC[C@@H]1CCCCCN1[C@@H](O)F, C8H16FNO2**

Frequencies (harmonic, cm-1): 20, 80, 110, 143, 188, 207, 245, 269, 305, 334, 387, 403, 450, 487, 499, 516, 532, 563, 644, 701, 759, 823, 846, 866, 886, 946, 986, 991, 1007, 1041, 1050, 1076, 1086, 1107, 1133, 1154, 1187, 1213, 1227, 1230, 1278, 1285, 1312, 1325, 1352, 1359, 1376, 1391, 1392, 1395, 1404, 1406, 1412, 1424, 1446, 1480, 1489, 1493, 1496, 1502, 1506, 1516, 3015, 3017, 3022, 3025, 3030, 3049, 3052, 3059, 3068, 3074, 3076, 3081, 3111, 3116, 3631, 3782
Zero-point energy: 155.7 kcal/mol
Entropy at 298.15 K (vibrations below 60 cm^-1 counted as 60): 442.2 J/(mol K)
Rotational constants (GHz): 1.193, 0.809, 0.588

28
C8H16FNO2
C -0.51 -0.34 1.55
H -0.49 -2.89 0.54
F 0.97 1.24 -2.68
C -0.31 -1.75 -1.26
H 1.45 -1.29 -0.10
N 0.56 0.53 -0.58
H -2.28 -1.55 1.60
O -0.18 2.61 -1.30
H 0.52 2.88 -0.68
C -1.11 -2.23 -0.06
O 1.78 2.55 0.80
H 0.75 2.00 2.45
C -1.63 -1.11 0.84
C 0.04 0.84 0.76
H -0.96 -1.23 -1.97
H -0.89 0.94 -2.10
C 0.04 1.32 -1.65
H -1.96 -2.82 -0.41
H -0.77 1.56 0.64
C 0.88 -0.85 -0.92
C 1.16 1.53 1.56
H -0.89 0.08 2.49
H 2.27 2.10 0.10
H -2.25 -0.41 0.27
H 1.55 -0.82 -1.78
H 0.29 -1.03 1.83
H 1.90 0.78 1.87
H 0.07 -2.63 -1.80

**OC[C@@H]1CCCCCN1[C@H](O)F, C8H16FNO2**

Frequencies (harmonic, cm-1): 69, 85, 102, 144, 187, 205, 239, 245, 280, 311, 323, 384, 414, 433, 490, 502, 536, 602, 633, 678, 744, 814, 847, 865, 885, 935, 948, 988, 1006, 1034, 1046, 1076, 1099, 1113, 1136, 1156, 1184, 1205, 1229, 1232, 1281, 1290, 1307, 1322, 1347, 1371, 1376, 1390, 1392, 1397, 1402, 1408, 1415, 1430, 1445, 1479, 1485, 1490, 1496, 1501, 1503, 1514, 3012, 3017, 3030, 3035, 3037, 3038, 3042, 3066, 3070, 3073, 3079, 3084, 3090, 3103, 3652, 3844
Zero-point energy: 155.4 kcal/mol
Entropy at 298.15 K (vibrations below 60 cm^-1 counted as 60): 445.7 J/(mol K)
Rotational constants (GHz): 1.244, 0.795, 0.619

28
C8H16FNO2
H -0.52 -2.76 1.00
C -1.58 -1.21 0.68
O -1.43 -2.58 0.70
H 0.62 1.12 1.52
H 0.12 -1.51 -1.01
O 1.37 -2.86 0.88
H -0.88 0.71 2.30
H 1.82 0.95 -0.45
H 2.20 -1.03 1.15
H -1.01 3.08 -1.25
H 0.51 2.92 -0.39
C 0.62 -0.84 -0.30
C 0.07 1.27 -1.67
H -2.24 -0.86 1.48
C 1.15 0.36 -1.08
C -0.38 2.37 -0.71
H 2.57 -1.77 -0.41
H -2.11 1.48 0.22
C -1.13 1.88 0.52
C -0.40 0.81 1.33
H 0.46 1.73 -2.57
H -1.33 2.73 1.18
H 1.76 -0.05 -1.89
F -2.29 -0.95 -0.51
N -0.36 -0.52 0.74
H -0.79 0.66 -1.97
C 1.78 -1.61 0.32
H 1.41 -3.52 0.19

**C#CCCC(=O)/C=C\c1ccc(C#N)cc1, C14H11NO**

Frequencies (harmonic, cm-1): 30, 35, 59, 70, 86, 115, 139, 175, 213, 243, 247, 298, 333, 373, 411, 422, 456, 494, 539, 548, 573, 595, 638, 651, 657, 659, 700, 753, 769, 777, 836, 849, 858, 877, 960, 979, 993, 996, 1012, 1039, 1062, 1129, 1134, 1195, 1200, 1214, 1226, 1245, 1272, 1317, 1342, 1370, 1392, 1423, 1443, 1458, 1473, 1544, 1600, 1656, 1671, 1748, 2176, 2281, 3037, 3063, 3103, 3115, 3152, 3177, 3186, 3196, 3212, 3215, 3459
Zero-point energy: 130.0 kcal/mol
Entropy at 298.15 K (vibrations below 60 cm^-1 counted as 60): 515.5 J/(mol K)
Rotational constants (GHz): 0.824, 0.357, 0.272

27
C14H11NO
H -1.27 -3.71 0.21
N -2.22 4.61 -1.46
C 0.08 -2.19 -0.47
C -0.90 1.83 0.23
H 0.06 -1.20 -0.93
C -0.51 2.83 -0.66
C -2.25 -1.88 0.35
C 1.72 1.93 -0.69
C -1.32 -2.77 -0.34
C -1.45 3.82 -1.10
H 2.93 -1.97 1.29
C 2.11 -1.38 0.91
C 2.33 -0.09 0.60
H -3.71 -0.51 1.42
C 0.82 -2.13 0.85
H 1.12 3.66 -1.80
H 2.74 1.97 -1.04
C -3.02 -1.14 0.91
H -0.30 0.13 1.37
O 0.45 -2.77 1.82
H 3.34 0.27 0.67
C 0.02 0.89 0.66
C 0.81 2.88 -1.12
H 0.69 -2.82 -1.12
C 1.33 0.91 0.19
H -1.92 1.80 0.59
H -1.71 -2.99 -1.33

**O=C(Nc1ccc2ccccc2c1)N[C@@H]1CN[C@@H]2OCCC[C@@H]2C1, C19H23N3O2**

Frequencies (harmonic, cm-1): 15, 22, 40, 51, 79, 88, 107, 135, 168, 189, 221, 239, 263, 310, 313, 330, 340, 363, 387, 395, 406, 422, 431, 444, 483, 507, 515, 530, 540, 553, 580, 620, 631, 641, 650, 662, 697, 735, 758, 770, 780, 784, 789, 827, 863, 869, 873, 880, 888, 912, 921, 929, 942, 957, 965, 978, 979, 989, 995, 1024, 1038, 1041, 1059, 1076, 1087, 1106, 1124, 1144, 1149, 1159, 1172, 1176, 1206, 1214, 1221, 1234, 1243, 1259, 1264, 1270, 1290, 1294, 1305, 1310, 1328, 1356, 1360, 1375, 1376, 1381, 1386, 1392, 1398, 1403, 1414, 1421, 1434, 1446, 1481, 1490, 1492, 1496, 1504, 1508, 1510, 1520, 1554, 1575, 1622, 1648, 1682, 1748, 2966, 2974, 2981, 3016, 3029, 3041, 3048, 3071, 3088, 3090, 3096, 3106, 3122, 3172, 3173, 3180, 3188, 3189, 3193, 3205, 3544, 3615, 3625
Zero-point energy: 251.9 kcal/mol
Entropy at 298.15 K (vibrations below 60 cm^-1 counted as 60): 597.3 J/(mol K)
Rotational constants (GHz): 0.360, 0.207, 0.165

47
C19H23N3O2
H 1.10 -3.86 1.00
C -0.75 0.11 -4.31
H 0.79 0.69 -5.71
H 1.50 2.86 2.52
C 0.57 0.15 -4.80
H 0.97 0.29 2.57
H -3.14 -0.72 2.72
C 1.38 2.09 0.49
C 0.02 0.64 2.96
C -0.03 -2.51 1.89
C 2.31 -1.85 -2.18
H -2.58 0.71 3.61
C 0.30 1.81 -0.54
N -2.50 0.82 1.47
C -1.00 -0.50 2.85
H -1.78 2.61 0.71
O -0.73 1.00 0.01
H -1.33 -1.97 -0.87
H 0.69 1.27 -1.40
C 1.30 -1.19 -2.92
H -0.68 -0.90 0.82
H 1.86 1.15 0.75
C -2.40 0.08 2.73
H 0.18 0.88 4.01
H 2.59 -0.47 -4.49
H -2.06 -0.58 -2.77
C 0.70 -2.50 -0.50
H 3.33 -1.84 -2.55
H 0.42 3.75 1.46
C 2.02 -2.48 -1.00
C 1.57 -0.49 -4.12
H -1.54 0.63 -4.85
C -1.40 1.66 1.10
H 2.81 -2.95 -0.42
C -1.05 -0.56 -3.15
H -0.94 -1.14 3.73
H -0.13 2.76 -0.90
H -3.40 1.26 1.34
O 0.16 -3.04 2.98
C -0.43 1.93 2.24
H 2.14 2.74 0.06
N -0.72 -1.36 1.71
H -0.99 2.54 2.96
C 0.76 2.75 1.72
N 0.46 -3.13 0.74
C -0.31 -1.92 -1.22
C -0.03 -1.23 -2.43

**O=C(Nc1ccc2ccccc2c1)N[C@@H]1CN[C@H]2OCCC[C@@H]2C1, C19H23N3O2**

Frequencies (harmonic, cm-1): 16, 18, 31, 56, 68, 94, 131, 139, 154, 171, 180, 234, 256, 263, 304, 305, 345, 352, 364, 390, 405, 411, 421, 442, 459, 474, 476, 487, 521, 533, 537, 545, 587, 626, 649, 650, 756, 760, 768, 774, 776, 782, 797, 816, 855, 870, 875, 886, 904, 914, 926, 934, 940, 959, 975, 982, 985, 995, 1038, 1040, 1049, 1062, 1078, 1108, 1127, 1143, 1149, 1155, 1159, 1165, 1169, 1178, 1181, 1202, 1210, 1220, 1237, 1242, 1254, 1279, 1288, 1295, 1297, 1326, 1338, 1343, 1349, 1368, 1375, 1385, 1388, 1397, 1400, 1404, 1411, 1416, 1428, 1467, 1480, 1484, 1490, 1496, 1501, 1509, 1511, 1522, 1544, 1582, 1628, 1651, 1682, 1764, 2923, 2982, 2992, 3006, 3008, 3016, 3040, 3067, 3072, 3081, 3091, 3112, 3113, 3160, 3173, 3178, 3186, 3193, 3206, 3243, 3508, 3606, 3637
Zero-point energy: 251.4 kcal/mol
Entropy at 298.15 K (vibrations below 60 cm^-1 counted as 60): 609.1 J/(mol K)
Rotational constants (GHz): 0.963, 0.069, 0.066

47
C19H23N3O2
H -1.02 0.10 4.13
C 1.06 -2.03 -5.58
C -1.42 -2.75 -6.67
H -2.26 -2.17 -4.79
H 3.28 -0.88 -3.28
C -1.36 -2.27 -5.38
H -0.32 3.00 3.56
H -2.50 1.39 2.51
H -1.44 1.57 0.41
N 1.32 -0.51 -1.65
C 0.97 -2.53 -6.90
C -0.24 -2.89 -7.43
C -0.28 0.90 4.03
H 1.88 -2.63 -7.48
H 1.45 1.33 2.83
H -2.37 -3.04 -7.10
C -1.04 2.17 3.66
H 2.27 -0.34 -1.38
H -0.16 1.77 7.37
H -0.75 -0.42 1.65
H 3.20 -1.75 -5.57
C 0.69 0.54 2.91
C 2.29 -1.65 -4.99
C 2.33 -1.16 -3.72
H 1.22 -0.39 3.14
H -0.96 -1.30 -2.90
H -0.16 2.52 1.15
C 1.15 -1.03 -2.94
C 0.40 1.09 5.38
H 1.67 0.71 0.44
C -0.63 1.53 6.41
O -2.00 2.49 4.64
C -1.39 2.74 5.90
H -0.30 -3.27 -8.44
H -0.71 3.59 5.81
H -2.20 3.02 6.57
H -1.34 0.72 6.60
C -0.86 1.69 1.32
N 0.87 0.11 0.52
O -0.78 -0.80 -0.77
H 1.17 1.86 5.29
C -0.06 0.42 1.59
H 0.91 0.17 5.69
N -1.75 2.07 2.41
C -0.12 -1.89 -4.81
C -0.06 -1.39 -3.48
C 0.37 -0.42 -0.65